Geometry (computed, isolated molecules, Å, at the energy minimum)

29
C8H11BrN4O5
H -0.2901 -2.1506 -0.3234
H 0.9856 0.2477 2.3927
H 1.3654 1.0729 -1.1086
C 1.0266 -0.7683 -4.4773
O 0.7073 -0.1267 -3.4037
C -0.8634 2.3328 0.7038
H -2.2839 3.6525 0.2880
N -2.1818 2.7316 0.6791
H 2.2562 -0.8858 -2.2507
O 0.0710 -1.9892 2.8148
C -0.2199 -1.4869 0.5316
C -1.5711 0.1505 1.6661
H 1.4398 1.4773 1.1886
H -0.2691 0.4537 -1.2207
Br 2.6420 -1.2491 0.5722
N 0.0863 -2.4440 1.6792
N -0.6030 1.1747 1.4230
H -1.4302 -0.2601 2.6622
C 0.8847 -0.4282 0.3455
N 1.2985 -1.3288 -5.4564
C 0.7584 0.6637 1.4133
H -2.5805 0.5185 1.5380
C 1.1779 -0.7677 -2.1828
C 0.7711 0.1625 -1.0614
O 0.0122 2.9483 0.1299
H -2.7439 2.5671 1.4951
O -1.4699 -0.9159 0.7063
O 0.3089 -3.6005 1.3783
H 0.7149 -1.7520 -2.1230

Structure: N#COCC[C@@]1(Br)CN(C(N)=O)CO[C@@H]1[N+](=O)[O-]

30
C9H12BNO6S
H -0.2413 -3.8224 -3.3845
H -0.2935 -0.2705 1.3060
C 0.3481 1.0462 2.8880
C -0.2511 -0.2678 -1.7827
H -0.0185 1.9782 0.1992
C 2.5096 -0.0279 0.6266
C -2.1160 -1.3289 -1.1513
O -3.3520 0.9413 0.3066
O 0.6928 -3.6125 -3.4061
H 1.7955 2.0331 1.5854
H 0.4940 0.4892 -1.9534
O 2.3304 0.0432 1.8918
O 2.2609 -2.0126 -2.7983
H 0.0121 1.9633 3.3784
C -0.1537 -1.5794 -2.1285
H -1.5965 0.3703 2.2841
H -3.0614 -1.6709 -0.7722
O -2.1901 2.3893 -1.3502
H 0.3961 0.2752 3.6575
C 1.7500 1.3004 2.3887
H 2.4371 -1.2699 -2.2081
B 0.9787 -2.4290 -2.8026
H -1.2757 2.6415 1.2525
C -0.9014 1.7265 0.7882
H 2.4113 1.6078 3.1928
C -1.5194 -0.1079 -1.1459
S -2.1630 1.3206 -0.3995
C -0.6501 0.6297 1.8107
N 2.6873 -0.1297 -0.5159
O -1.3202 -2.2264 -1.7572

Structure: N#COCCCCS(=O)(=O)c1coc(B(O)O)c1

25
C8H7ClF3N3O2S
N -0.4380 -1.2294 -0.5895
O 1.5221 1.0900 -0.1243
C 0.8414 2.1836 -0.6886
H 2.9472 0.3208 -1.4095
H 1.5335 2.9034 -1.1413
H 1.2471 0.0965 -1.9058
F -3.7434 -2.2248 0.2288
C -2.8653 -1.5018 -0.4719
H 0.7387 3.0573 1.2740
S -1.1305 -2.9209 1.2156
C -1.4640 -1.8148 -0.0399
C 0.7148 -1.6584 -0.0030
H 2.6804 -1.3309 0.2132
C -0.7674 1.1206 1.6976
Cl 1.7608 -3.2839 1.9427
H -0.3602 3.7919 0.0752
F -3.0530 -1.7704 -1.7635
C 0.0911 2.8670 0.4204
C 0.5319 -2.5799 0.9947
O -1.0347 2.0585 0.8557
N -0.6063 0.2734 2.4749
H 0.1350 1.8460 -1.4535
N 1.9375 -1.1845 -0.4529
F -3.1550 -0.2141 -0.2874
C 1.9365 0.1048 -1.0618

Structure: N#COCCOCNc1nc(C(F)(F)F)sc1Cl